Conformers, computed (isolated molecules, atoms numbered as in the SMILES, hydrogens last, ±0.4 kJ/mol)

**C=CN(C#CCO)[C@@H]1CCC[C@H](OC(=O)[C@H]2CCCCN2)N1**

conformer: shape | ΔE (kJ/mol)
1: C1-C2-N3-C4 -5°; C5-C6-O7-H28 42°; C2-N3-C8-C9 65°; C11-C12-O13-C14 82°; C12-O13-C14-O15 0°; N3 on C8 equatorial; O13 on C12 equatorial; C14 on C16 equatorial | 0.00
2: C1-C2-N3-C4 165°; C5-C6-O7-H28 43°; C2-N3-C8-C9 -160°; C11-C12-O13-C14 82°; C12-O13-C14-O15 1°; N3 on C8 equatorial; O13 on C12 equatorial; C14 on C16 equatorial | 2.58
3: C1-C2-N3-C4 -6°; C5-C6-O7-H28 42°; C2-N3-C8-C9 66°; C11-C12-O13-C14 82°; C12-O13-C14-O15 0° | 8.61
4: C1-C2-N3-C4 -180°; C5-C6-O7-H28 44°; C2-N3-C8-C9 61°; C11-C12-O13-C14 83°; C12-O13-C14-O15 2°; N3 on C8 equatorial; O13 on C12 equatorial; C14 on C16 equatorial | 15.12
5: C1-C2-N3-C4 -6°; C5-C6-O7-H28 55°; C2-N3-C8-C9 64°; C11-C12-O13-C14 83°; C12-O13-C14-O15 0° | 15.54

**O=[N+]([O-])[C@@H]1COCC[C@@H]1Oc1cc[nH]n1**

1: O1-N2-C4-C5 -180°; C8-C9-O10-C11 82°; C9-O10-C11-C12 176°; N2 on C4 equatorial; O10 on C9 axial | 0.00
2: O1-N2-C4-C5 96°; C8-C9-O10-C11 160°; C9-O10-C11-C12 179°; N2 on C4 axial; O10 on C9 equatorial | 7.04
3: O1-N2-C4-C5 31°; C8-C9-O10-C11 150°; C9-O10-C11-C12 177°; N2 on C4 equatorial; O10 on C9 axial | 7.07
4: O1-N2-C4-C5 172°; C8-C9-O10-C11 90°; C9-O10-C11-C12 86°; N2 on C4 equatorial; O10 on C9 axial | 9.67

**O=[N+]([O-])[C@@H]1COCC[C@H]1Oc1cc[nH]n1**

1: O1-N2-C4-C5 -106°; C8-C9-O10-C11 -81°; C9-O10-C11-C12 -177°; N2 on C4 equatorial; O10 on C9 equatorial | 0.00
2: O1-N2-C4-C5 125°; C8-C9-O10-C11 -161°; C9-O10-C11-C12 175°; N2 on C4 axial; O10 on C9 axial | 1.45
3: O1-N2-C4-C5 -54°; C8-C9-O10-C11 -80°; C9-O10-C11-C12 179°; N2 on C4 axial; O10 on C9 axial | 4.92
4: O1-N2-C4-C5 40°; C8-C9-O10-C11 -150°; C9-O10-C11-C12 -174°; N2 on C4 equatorial; O10 on C9 equatorial | 7.49
5: O1-N2-C4-C5 65°; C8-C9-O10-C11 62°; C9-O10-C11-C12 -176°; N2 on C4 equatorial; O10 on C9 equatorial | 10.74